Enthalpies of isomers of C5H12N2O2S, computed (gas phase, 298.15 K, ±0.8 kJ/mol)

| isomer | relative enthalpy (kJ/mol) |
| --- | --- |
| CS(=O)(=O)[C@H]1CC[C@@H](N)N1 | 0 |
| CS(=O)(=O)[C@H]1CC[C@H](N)N1 | 4 |